Computed conformers (isolated molecules, atoms numbered as in the SMILES, hydrogens last, ±0.4 kJ/mol):

CCO[C@H]1C[C@@H](CN)[C@@H](N(N)C(F)(F)F)OCN1:

conformer	shape	relative energy (kJ/mol)
1	C1-C2-O3-C4 -180°; C2-O3-C4-C5 164°; C5-C6-C7-N8 50°; C6-C7-N8-H30 -58°; C6-C9-N10-N11 75°	0.0
2	C1-C2-O3-C4 -66°; C2-O3-C4-C5 173°; C5-C6-C7-N8 -70°; C6-C7-N8-H30 72°; C6-C9-N10-N11 67°	1.2
3	C1-C2-O3-C4 -178°; C2-O3-C4-C5 85°; C5-C6-C7-N8 -65°; C6-C7-N8-H30 170°; C6-C9-N10-N11 77°	8.0
4	C1-C2-O3-C4 -172°; C2-O3-C4-C5 -54°; C5-C6-C7-N8 -172°; C6-C7-N8-H30 82°; C6-C9-N10-N11 68°	16.3

CCO[C@H]1C[C@](Cc2cncnc2)(NC)C[C@H]1[Si](C)(C)C:

conformer	shape	relative energy (kJ/mol)
1	C1-C2-O3-C4 177°; C2-O3-C4-C5 80°; C5-C6-C7-C8 -67°; C6-C7-C8-C9 -84°; C5-C6-N14-C15 -62°	0.0
2	C1-C2-O3-C4 177°; C2-O3-C4-C5 81°; C5-C6-C7-C8 -55°; C6-C7-C8-C9 113°; C5-C6-N14-C15 -174°	0.2
3	C1-C2-O3-C4 176°; C2-O3-C4-C5 70°; C5-C6-C7-C8 170°; C6-C7-C8-C9 -97°; C5-C6-N14-C15 47°	3.7
4	C1-C2-O3-C4 -180°; C2-O3-C4-C5 74°; C5-C6-C7-C8 64°; C6-C7-C8-C9 -93°; C5-C6-N14-C15 -158°	4.3
5	C1-C2-O3-C4 178°; C2-O3-C4-C5 75°; C5-C6-C7-C8 -174°; C6-C7-C8-C9 -86°; C5-C6-N14-C15 -144°	5.4

CCO[C@H]1C[C@](Cc2cncnc2)(NC)C[C@@H]1[Si](C)(C)C:

conformer	shape	relative energy (kJ/mol)
1	C1-C2-O3-C4 -178°; C2-O3-C4-C5 168°; C5-C6-C7-C8 -62°; C6-C7-C8-C9 -85°; C5-C6-N14-C15 -172°	0.0
2	C1-C2-O3-C4 -180°; C2-O3-C4-C5 80°; C5-C6-C7-C8 167°; C6-C7-C8-C9 74°; C5-C6-N14-C15 52°	4.7
3	C1-C2-O3-C4 170°; C2-O3-C4-C5 77°; C5-C6-C7-C8 -51°; C6-C7-C8-C9 111°; C5-C6-N14-C15 -50°	5.1
4	C1-C2-O3-C4 82°; C2-O3-C4-C5 80°; C5-C6-C7-C8 178°; C6-C7-C8-C9 -92°; C5-C6-N14-C15 -53°	13.6
5	C1-C2-O3-C4 175°; C2-O3-C4-C5 73°; C5-C6-C7-C8 53°; C6-C7-C8-C9 -88°; C5-C6-N14-C15 -179°	14.3

CCO[C@H]1C[C@@](Cc2cncnc2)(NC)C[C@@H]1[Si](C)(C)C:

conformer	shape	relative energy (kJ/mol)
1	C1-C2-O3-C4 82°; C2-O3-C4-C5 81°; C5-C6-C7-C8 57°; C6-C7-C8-C9 79°; C5-C6-N14-C15 160°; hydrogen bond N14-H···O3 2.22 Å	0.0
2	C1-C2-O3-C4 -81°; C2-O3-C4-C5 168°; C5-C6-C7-C8 -168°; C6-C7-C8-C9 102°; C5-C6-N14-C15 -53°	4.1
3	C1-C2-O3-C4 -70°; C2-O3-C4-C5 98°; C5-C6-C7-C8 -60°; C6-C7-C8-C9 92°; C5-C6-N14-C15 160°; hydrogen bond N14-H···O3 2.21 Å	6.2
4	C1-C2-O3-C4 -79°; C2-O3-C4-C5 171°; C5-C6-C7-C8 177°; C6-C7-C8-C9 -92°; C5-C6-N14-C15 143°; hydrogen bond N14-H···O3 2.17 Å	7.3
5	C1-C2-O3-C4 95°; C2-O3-C4-C5 158°; C5-C6-C7-C8 57°; C6-C7-C8-C9 -100°; C5-C6-N14-C15 159°; hydrogen bond N14-H···O3 2.12 Å	8.6

CCO[C@H]1C[C@](Cl)(/C=N/O)CC[C@@H]1NC(C)=O:

conformer	shape	relative energy (kJ/mol)
1	C1-C2-O3-C4 86°; C2-O3-C4-C5 85°; C5-C6-C8-N9 4°; C8-N9-O10-H27 -179°; C12-C13-N14-C15 73°; O3 on C4 equatorial; Cl7 on C6 equatorial; C8 on C6 axial; N14 on C13 equatorial	0.0
2	C1-C2-O3-C4 176°; C2-O3-C4-C5 129°; C5-C6-C8-N9 -131°; C8-N9-O10-H27 179°; C12-C13-N14-C15 153°; O3 on C4 equatorial; Cl7 on C6 equatorial; C8 on C6 axial; N14 on C13 equatorial	8.2
3	C1-C2-O3-C4 -69°; C2-O3-C4-C5 105°; C5-C6-C8-N9 -131°; C8-N9-O10-H27 179°; C12-C13-N14-C15 73°; O3 on C4 equatorial; Cl7 on C6 equatorial; C8 on C6 axial; N14 on C13 equatorial	8.9
4	C1-C2-O3-C4 -85°; C2-O3-C4-C5 148°; C5-C6-C8-N9 -119°; C8-N9-O10-H27 178°; C12-C13-N14-C15 159°; O3 on C4 axial; Cl7 on C6 axial; C8 on C6 equatorial; N14 on C13 axial	13.8
5	C1-C2-O3-C4 72°; C2-O3-C4-C5 123°; C5-C6-C8-N9 -5°; C8-N9-O10-H27 -178°; C12-C13-N14-C15 161°; O3 on C4 axial; Cl7 on C6 axial; C8 on C6 equatorial; N14 on C13 axial	15.3

CCO[C@H]1C[C@@](Cl)(/C=N/O)CC[C@@H]1NC(C)=O:

conformer	shape	relative energy (kJ/mol)
1	C1-C2-O3-C4 169°; C2-O3-C4-C5 71°; C5-C6-C8-N9 3°; C8-N9-O10-H27 -180°; C12-C13-N14-C15 73°; O3 on C4 equatorial; Cl7 on C6 axial; C8 on C6 equatorial; N14 on C13 equatorial	0.0
2	C1-C2-O3-C4 175°; C2-O3-C4-C5 76°; C5-C6-C8-N9 3°; C8-N9-O10-H27 -180°; C12-C13-N14-C15 75°; O3 on C4 equatorial; Cl7 on C6 axial; C8 on C6 equatorial; N14 on C13 equatorial	0.2
3	C1-C2-O3-C4 180°; C2-O3-C4-C5 79°; C5-C6-C8-N9 122°; C8-N9-O10-H27 -179°; C12-C13-N14-C15 73°; O3 on C4 equatorial; Cl7 on C6 axial; C8 on C6 equatorial; N14 on C13 equatorial	2.0
4	C1-C2-O3-C4 82°; C2-O3-C4-C5 93°; C5-C6-C8-N9 4°; C8-N9-O10-H27 179°; C12-C13-N14-C15 -64°; O3 on C4 equatorial; Cl7 on C6 axial; C8 on C6 equatorial; N14 on C13 equatorial	6.5
5	C1-C2-O3-C4 -178°; C2-O3-C4-C5 88°; C5-C6-C8-N9 4°; C8-N9-O10-H27 179°; C12-C13-N14-C15 -66°; O3 on C4 equatorial; Cl7 on C6 axial; C8 on C6 equatorial; N14 on C13 equatorial	6.9